**Electron affinities of radicals (computed, isolated molecules, 298.15 K, ±0.6 kcal/mol)**

| radical | anion | electron affinity (kcal/mol) |
| --- | --- | --- |
| C=Cc1c(C[NH])cccc1OC(C)=O | C=Cc1c(C[NH-])cccc1OC(C)=O | 31.5 |
| [CH2]C(=O)c1cccc(OC)c1C=C | C=Cc1c(OC)cccc1C([CH2-])=O | 46.9 |
| [CH2]C(=O)c1cccc(N(C)C)c1C=C | C=Cc1c(C([CH2-])=O)cccc1N(C)C | 47.4 |
| [CH2]C(=O)c1c(C=C)cccc1C(C)(C)C | C=Cc1cccc(C(C)(C)C)c1C([CH2-])=O | 52.5 |
| [CH2]C(=O)Oc1cccc(CN)c1C=C | C=Cc1c(CN)cccc1OC([CH2-])=O | 53.2 |
| [CH2]S(=O)(=O)c1c(Br)cccc1C=C | C=Cc1cccc(Br)c1S([CH2-])(=O)=O | 59.5 |
| C=Cc1c(F)cccc1C([NH])=O | C=Cc1c(F)cccc1C([NH-])=O | 74.3 |
| C=Cc1cccc(C(=O)O)c1[O] | C=Cc1cccc(C(=O)O)c1[O-] | 79.7 |
| C=Cc1cccc(C([O])=O)c1O | C=Cc1cccc(C(=O)[O-])c1O | 101.2 |